# Reaction enthalpies from bond strengths, computed (isolated molecules, 298.15 K, bond dissociation enthalpies in kcal/mol, ±0.5 kcal/mol)

CC=C=CC(F)(F)F + Cl → CC=C=CCl + FC(F)F: ΔH 12.5 kcal/mol
  broken: C-C in CC=C=CC(F)(F)F 87.2, Cl-H in Cl 103.0
  formed: C-Cl in CC=C=CCl 71.1, C-H in FC(F)F 106.6

CC=C=CC(F)F + O → OCC=C=CC(F)F + [H][H]: ΔH 22.9 kcal/mol
  broken: C-H in CC=C=CC(F)F 89.5, O-H in O 118.6
  formed: C-O in OCC=C=CC(F)F 81.1, H-H in [H][H] 104.1